Bonds broken and formed, computed (gas phase, 298.15 K, bond dissociation enthalpies in kcal/mol, ±0.5 kcal/mol)

NCN1CCOC(F)C1 + hydrogen chloride (Cl) -> FC1CN(Cl)CCO1 + methylamine (CN)
Broken: N-C in NCN1CCOC(F)C1 76.9, Cl-H in hydrogen chloride (Cl) 103.0
Formed: N-Cl in FC1CN(Cl)CCO1 57.8, C-H in methylamine (CN) 92.7
ΔH = 179.9 - 150.5 = 29.4 kcal/mol

CC(=O)Nc1ncns1 + methane (C) -> N-methylacetamide (CNC(C)=O) + c1ncsn1
Broken: N-C in CC(=O)Nc1ncns1 116.2, C-H in methane (C) 104.7
Formed: N-C in N-methylacetamide (CNC(C)=O) 94.3, C-H in c1ncsn1 112.9
ΔH = 220.9 - 207.2 = 13.7 kcal/mol

C=CC(=C)C(C)C + hydrogen peroxide (OO) -> C=CC(=C)O + 2-propanol (CC(C)O)
Broken: C-C in C=CC(=C)C(C)C 88.6, O-O in hydrogen peroxide (OO) 50.1
Formed: C-O in C=CC(=C)O 101.6, C-O in 2-propanol (CC(C)O) 95.4
ΔH = 138.7 - 197.0 = -58.3 kcal/mol

CC(=O)NCC(C)(C)C + water (O) -> CC(C)(C)CNC(=O)CO + hydrogen ([H][H])
Broken: C-H in CC(=O)NCC(C)(C)C 98.5, O-H in water (O) 118.6
Formed: C-O in CC(C)(C)CNC(=O)CO 92.3, H-H in hydrogen ([H][H]) 104.1
ΔH = 217.1 - 196.4 = 20.7 kcal/mol

O=NOCC(O)CS + chloromethane (CCl) -> CCON=O + OC(Cl)CS
Broken: C-C in O=NOCC(O)CS 82.9, C-Cl in chloromethane (CCl) 83.6
Formed: C-C in CCON=O 88.6, C-Cl in OC(Cl)CS 83.6
ΔH = 166.5 - 172.2 = -5.7 kcal/mol